**Conformers (calculated, isolated molecules, atoms numbered as in the SMILES, hydrogens last, ±0.4 kJ/mol)**

C[Si](C)(CCO)[C@@]1(CCCl)CC[C@@H]2CCN[C@H]2C1

conformer: shape, ΔE (kJ/mol)
1: C1-Si2-C4-C5 -55°; Si2-C4-C5-O6 51°; C4-C5-O6-H29 176°; C1-Si2-C7-C8 87°; Si2-C7-C8-C9 -61°; Si2 on C7 equatorial; C8 on C7 axial; C14 on C13 equatorial; N16 on C17 equatorial, 0.0
2: C1-Si2-C4-C5 85°; Si2-C4-C5-O6 -56°; C4-C5-O6-H29 -177°; C1-Si2-C7-C8 43°; Si2-C7-C8-C9 57°; Si2 on C7 equatorial; C8 on C7 axial; C14 on C13 equatorial; N16 on C17 equatorial, 2.0
3: C1-Si2-C4-C5 -71°; Si2-C4-C5-O6 -178°; C4-C5-O6-H29 -55°; C1-Si2-C7-C8 39°; Si2-C7-C8-C9 59°; Si2 on C7 equatorial; C8 on C7 axial; C14 on C13 equatorial; N16 on C17 equatorial, 3.0
4: C1-Si2-C4-C5 -61°; Si2-C4-C5-O6 169°; C4-C5-O6-H29 57°; C1-Si2-C7-C8 -74°; Si2-C7-C8-C9 -85°; Si2 on C7 equatorial; C8 on C7 axial; C14 on C13 equatorial; N16 on C17 equatorial, 3.9
5: C1-Si2-C4-C5 53°; Si2-C4-C5-O6 180°; C4-C5-O6-H29 -180°; C1-Si2-C7-C8 160°; Si2-C7-C8-C9 58°; Si2 on C7 equatorial; C8 on C7 axial; C14 on C13 equatorial; N16 on C17 equatorial, 4.3

C[Si](C)(CCO)[C@@]1(CCCl)CC[C@H]2CCN[C@@H]2C1

1: C1-Si2-C4-C5 152°; Si2-C4-C5-O6 58°; C4-C5-O6-H29 73°; C1-Si2-C7-C8 94°; Si2-C7-C8-C9 -64°; Si2 on C7 axial; C8 on C7 equatorial; C14 on C13 equatorial; N16 on C17 equatorial, 0.0
2: C1-Si2-C4-C5 -44°; Si2-C4-C5-O6 169°; C4-C5-O6-H29 64°; C1-Si2-C7-C8 -150°; Si2-C7-C8-C9 -63°; Si2 on C7 axial; C8 on C7 equatorial; C14 on C13 equatorial; N16 on C17 equatorial, 1.2
3: C1-Si2-C4-C5 -60°; Si2-C4-C5-O6 -180°; C4-C5-O6-H29 -180°; C1-Si2-C7-C8 34°; Si2-C7-C8-C9 62°; Si2 on C7 axial; C8 on C7 equatorial; C14 on C13 equatorial; N16 on C17 equatorial, 4.7
4: C1-Si2-C4-C5 148°; Si2-C4-C5-O6 57°; C4-C5-O6-H29 75°; C1-Si2-C7-C8 -144°; Si2-C7-C8-C9 80°; Si2 on C7 axial; C8 on C7 equatorial; C14 on C13 equatorial; N16 on C17 equatorial, 9.2
5: C1-Si2-C4-C5 58°; Si2-C4-C5-O6 176°; C4-C5-O6-H29 57°; C1-Si2-C7-C8 -30°; Si2-C7-C8-C9 -59°; Si2 on C7 axial; C8 on C7 equatorial; C14 on C13 equatorial; N16 on C17 equatorial, 10.8